Conformers, computed (isolated molecules, atoms numbered as in the SMILES, hydrogens last, machine-learned potential, ±0.4 kJ/mol)

O=C(Nc1sncc1Cl)[C@H]1SCN[C@H](/C=N\O)C[C@@H]1NO

conformer	shape	energy above the lowest (kJ/mol)
1	O1-C2-N3-C4 -1°; C2-N3-C4-S5 0°; O1-C2-C10-S11 -164°; N13-C14-C15-N16 155°; C15-N16-O17-H30 -178°; hydrogen bond N20-H···O1 2.21 Å	0.0
2	O1-C2-N3-C4 0°; C2-N3-C4-S5 -1°; O1-C2-C10-S11 -165°; N13-C14-C15-N16 -61°; C15-N16-O17-H30 180°; hydrogen bond N13-H···O17 2.16 Å; hydrogen bond N20-H···O1 2.20 Å	3.1
3	O1-C2-N3-C4 -2°; C2-N3-C4-S5 2°; O1-C2-C10-S11 -19°; N13-C14-C15-N16 163°; C15-N16-O17-H30 -176°; hydrogen bond N3-H···O21 2.03 Å	5.8
4	O1-C2-N3-C4 -1°; C2-N3-C4-S5 -1°; O1-C2-C10-S11 0°; N13-C14-C15-N16 65°; C15-N16-O17-H30 178°; hydrogen bond N3-H···O21 1.97 Å	11.6
5	O1-C2-N3-C4 1°; C2-N3-C4-S5 0°; O1-C2-C10-S11 -84°; N13-C14-C15-N16 -61°; C15-N16-O17-H30 179°; hydrogen bond N13-H···O17 2.17 Å	11.7

O=C(Nc1nncc(O)n1)c1cnncn1

conformer	shape	energy above the lowest (kJ/mol)
1	O1-C2-N3-C4 0°; C2-N3-C4-N5 -180°; C7-C8-O9-H19 -180°; O1-C2-C11-C12 0°	0.0
2	O1-C2-N3-C4 0°; C2-N3-C4-N5 0°; C7-C8-O9-H19 -180°; O1-C2-C11-C12 0°	9.5
3	O1-C2-N3-C4 157°; C2-N3-C4-N5 -16°; C7-C8-O9-H19 179°; O1-C2-C11-C12 -41°	18.8
4	O1-C2-N3-C4 163°; C2-N3-C4-N5 168°; C7-C8-O9-H19 179°; O1-C2-C11-C12 -49°	18.9
5	O1-C2-N3-C4 1°; C2-N3-C4-N5 179°; C7-C8-O9-H19 -1°; O1-C2-C11-C12 0°	21.6

C=CCCC(=O)/C=C/CF

conformer	shape	energy above the lowest (kJ/mol)
1	C1-C2-C3-C4 -116°; C2-C3-C4-C5 -70°; C3-C4-C5-O6 -7°; C4-C5-C7-C8 178°; C7-C8-C9-F10 0°	0.0
2	C1-C2-C3-C4 -117°; C2-C3-C4-C5 -178°; C3-C4-C5-O6 2°; C4-C5-C7-C8 179°; C7-C8-C9-F10 0°	0.4
3	C1-C2-C3-C4 0°; C2-C3-C4-C5 180°; C3-C4-C5-O6 0°; C4-C5-C7-C8 180°; C7-C8-C9-F10 0°	0.9
4	C1-C2-C3-C4 -114°; C2-C3-C4-C5 -70°; C3-C4-C5-O6 -7°; C4-C5-C7-C8 0°; C7-C8-C9-F10 0°	3.1
5	C1-C2-C3-C4 -119°; C2-C3-C4-C5 60°; C3-C4-C5-O6 -114°; C4-C5-C7-C8 -175°; C7-C8-C9-F10 -1°	4.3

C=CCCC(=O)/C=C\CF

conformer	shape	energy above the lowest (kJ/mol)
1	C1-C2-C3-C4 -116°; C2-C3-C4-C5 -70°; C3-C4-C5-O6 -7°; C4-C5-C7-C8 179°; C7-C8-C9-F10 -180°	0.0
2	C1-C2-C3-C4 -115°; C2-C3-C4-C5 -69°; C3-C4-C5-O6 -7°; C4-C5-C7-C8 -177°; C7-C8-C9-F10 176°	0.1
3	C1-C2-C3-C4 117°; C2-C3-C4-C5 177°; C3-C4-C5-O6 -3°; C4-C5-C7-C8 -179°; C7-C8-C9-F10 179°	0.3
4	C1-C2-C3-C4 0°; C2-C3-C4-C5 180°; C3-C4-C5-O6 0°; C4-C5-C7-C8 180°; C7-C8-C9-F10 -180°	0.9
5	C1-C2-C3-C4 -108°; C2-C3-C4-C5 76°; C3-C4-C5-O6 17°; C4-C5-C7-C8 -176°; C7-C8-C9-F10 177°	2.2